Proton affinities (computed, isolated molecules, 298.15 K, from a machine-learned potential, ±2 kJ/mol)

CC(=O)CC(=O)CF:

ion formed	atom	proton affinity (kJ/mol)
CC(=[OH+])CC(=O)CF	O	845

C=CCC1CCN1:

ion formed	atom	proton affinity (kJ/mol)
C=CCC1CC[NH2+]1	N	964

CCC(C)OS(C)(=O)=O:

ion formed	atom	proton affinity (kJ/mol)
CCC(C)OS(C)(=O)=[OH+]	O	812
CCC(C)[OH+]S(C)(=O)=O	O	760

CC(C#N)=CF:

ion formed	atom	proton affinity (kJ/mol)
CC(C#[NH+])=CF	N	786

O=Cc1cc2ccc(C(F)(F)F)cc2o1:

ion formed	atom	proton affinity (kJ/mol)
[OH+]=Cc1cc2ccc(C(F)(F)F)cc2o1	O	833

OOC1CCCC1c1ccccc1:

ion formed	atom	proton affinity (kJ/mol)
O[OH+]C1CCCC1c1ccccc1	O	806
[OH2+]OC1CCCC1c1ccccc1	O	790

NC(=O)CC=CCCc1ccccc1:

ion formed	atom	proton affinity (kJ/mol)
NC(=[OH+])CC=CCCc1ccccc1	O	909

CCC1CNC(SC)OC1:

ion formed	atom	proton affinity (kJ/mol)
CCC1C[NH2+]C(SC)OC1	N	935